## Computed conformers (gas phase, atoms numbered as in the SMILES, hydrogens last, ±0.1 kcal/mol)

### O=C(OCCCO)OCC(F)(F)F

conformer: shape | relative energy (kcal/mol)
1: O1-C2-O3-C4 -1°; C2-O3-C4-C5 -179°; O3-C4-C5-C6 65°; C4-C5-C6-O7 61°; C5-C6-O7-H20 -176° | 0.00
2: O1-C2-O3-C4 -2°; C2-O3-C4-C5 -80°; O3-C4-C5-C6 -52°; C4-C5-C6-O7 -55°; C5-C6-O7-H20 89° | 0.37
3: O1-C2-O3-C4 -1°; C2-O3-C4-C5 178°; O3-C4-C5-C6 60°; C4-C5-C6-O7 -78°; C5-C6-O7-H20 52° | 0.39
4: O1-C2-O3-C4 -10°; C2-O3-C4-C5 -93°; O3-C4-C5-C6 67°; C4-C5-C6-O7 -74°; C5-C6-O7-H20 165° | 0.43
5: O1-C2-O3-C4 1°; C2-O3-C4-C5 81°; O3-C4-C5-C6 176°; C4-C5-C6-O7 -60°; C5-C6-O7-H20 -70° | 0.90

### O=C(OCCCO)OCC1CC1

1: O1-C2-O3-C4 -6°; C2-O3-C4-C5 -85°; O3-C4-C5-C6 -59°; C4-C5-C6-O7 73°; C5-C6-O7-H19 -58° | 0.00
2: O1-C2-O3-C4 3°; C2-O3-C4-C5 79°; O3-C4-C5-C6 48°; C4-C5-C6-O7 53°; C5-C6-O7-H19 -82° | 0.37
3: O1-C2-O3-C4 -2°; C2-O3-C4-C5 -82°; O3-C4-C5-C6 -62°; C4-C5-C6-O7 -63°; C5-C6-O7-H19 173° | 0.54
4: O1-C2-O3-C4 1°; C2-O3-C4-C5 176°; O3-C4-C5-C6 -67°; C4-C5-C6-O7 -61°; C5-C6-O7-H19 -69° | 0.92
5: O1-C2-O3-C4 -1°; C2-O3-C4-C5 -81°; O3-C4-C5-C6 179°; C4-C5-C6-O7 61°; C5-C6-O7-H19 -179° | 1.05